Bond lengths and angles (calculated, isolated molecules, atoms numbered as in the SMILES, hydrogens last)

CO[C@@H]1C[C@@H]2CC[C@@H](NC(C)=O)O[C@@H]2CN1:

bond     length (Å)
C1-O2    1.409
O2-C3    1.425
C3-C4    1.525
C4-C5    1.522
C5-C6    1.530
C6-C7    1.521
C7-C8    1.529
C8-N9    1.436
N9-C10   1.374
C10-C11  1.507
C10=O12  1.216
C8-O13   1.423
O13-C14  1.422
C14-C15  1.521
C15-N16  1.456
N16-C3   1.441
C14-C5   1.544

angle      value (degrees)
C1-O2-C3   113.1
O2-C3-C4   105.6
O2-C3-N16  114.8
C4-C3-N16  109.2
C3-C4-C5   112.7
C4-C5-C6   111.6
C4-C5-C14  110.4
C6-C5-C14  109.1
C5-C6-C7   109.5
C6-C7-C8   109.3
C7-C8-N9   109.8
C7-C8-O13  111.3
N9-C8-O13  112.9
C8-N9-C10  125.3

CO[C@@H]1C[C@@H]2CC[C@H](NC(C)=O)O[C@H]2CN1:

bond     length (Å)
C1-O2    1.419
O2-C3    1.405
C3-C4    1.522
C4-C5    1.523
C5-C6    1.522
C6-C7    1.527
C7-C8    1.525
C8-N9    1.438
N9-C10   1.372
C10-C11  1.507
C10=O12  1.216
C8-O13   1.423
O13-C14  1.421
C14-C15  1.513
C15-N16  1.459
N16-C3   1.456
C14-C5   1.521

angle      value (degrees)
C1-O2-C3   115.3
O2-C3-C4   114.4
O2-C3-N16  109.6
C4-C3-N16  109.1
C3-C4-C5   110.1
C4-C5-C6   113.9
C4-C5-C14  109.1
C6-C5-C14  109.5
C5-C6-C7   109.5
C6-C7-C8   111.5
C7-C8-N9   110.0
C7-C8-O13  110.9
N9-C8-O13  112.9
C8-N9-C10  125.7

CO[C@@H]1C[C@H]2CC[C@@H](NC(C)=O)O[C@@H]2CN1:

bond     length (Å)
C1-O2    1.408
O2-C3    1.426
C3-C4    1.519
C4-C5    1.523
C5-C6    1.521
C6-C7    1.527
C7-C8    1.524
C8-N9    1.442
N9-C10   1.369
C10-C11  1.510
C10=O12  1.214
C8-O13   1.419
O13-C14  1.418
C14-C15  1.513
C15-N16  1.461
N16-C3   1.440
C14-C5   1.522

angle      value (degrees)
C1-O2-C3   113.1
O2-C3-C4   105.9
O2-C3-N16  115.0
C4-C3-N16  109.4
C3-C4-C5   110.5
C4-C5-C6   113.8
C4-C5-C14  109.6
C6-C5-C14  109.1
C5-C6-C7   109.2
C6-C7-C8   111.7
C7-C8-N9   110.7
C7-C8-O13  111.1
N9-C8-O13  112.3
C8-N9-C10  121.9

C1CO[C@@H]2CC[C@@H](S[C@@H]3C[C@@H]4CNN[C@H]43)C[C@H]2C1:

bond     length (Å)
C1-C2    1.519
C2-O3    1.418
O3-C4    1.417
C4-C5    1.513
C5-C6    1.527
C6-C7    1.527
C7-S8    1.818
S8-C9    1.791
C9-C10   1.569
C10-C11  1.553
C11-C12  1.514
C12-N13  1.501
N13-N14  1.499
N14-C15  1.451
C7-C16   1.526
C16-C17  1.525
C17-C18  1.524
C18-C1   1.525
C17-C4   1.525
C15-C9   1.553
C15-C11  1.500

angle      value (degrees)
C2-C1-C18  110.0
C1-C2-O3   111.6
C2-O3-C4   111.5
O3-C4-C5   108.3
O3-C4-C17  111.4
C5-C4-C17  111.3
C4-C5-C6   110.7
C5-C6-C7   111.1
C6-C7-S8   112.8
C6-C7-C16  111.1
S8-C7-C16  112.8
C7-S8-C9   101.9
S8-C9-C10  115.4
S8-C9-C15  120.8

C1CO[C@@H]2CC[C@@H](S[C@H]3C[C@@H]4CNN[C@@H]43)C[C@H]2C1:

bond     length (Å)
C1-C2    1.519
C2-O3    1.418
O3-C4    1.418
C4-C5    1.513
C5-C6    1.527
C6-C7    1.527
C7-S8    1.814
S8-C9    1.794
C9-C10   1.547
C10-C11  1.544
C11-C12  1.527
C12-N13  1.475
N13-N14  1.438
N14-C15  1.459
C7-C16   1.525
C16-C17  1.525
C17-C18  1.523
C18-C1   1.524
C17-C4   1.524
C15-C9   1.551
C15-C11  1.559

angle      value (degrees)
C2-C1-C18  110.0
C1-C2-O3   111.8
C2-O3-C4   111.6
O3-C4-C5   108.2
O3-C4-C17  111.3
C5-C4-C17  111.3
C4-C5-C6   110.7
C5-C6-C7   111.1
C6-C7-S8   107.7
C6-C7-C16  111.0
S8-C7-C16  113.2
C7-S8-C9   101.1
S8-C9-C10  113.4
S8-C9-C15  119.4

c1cc(Oc2cc3nnccc3cn2)c2cnncc2c1:

bond     length (Å)
C1:C2    1.411
C2:C3    1.369
C3-O4    1.383
O4-C5    1.362
C5:C6    1.374
C6:C7    1.404
C7:N8    1.372
N8:N9    1.295
N9:C10   1.366
C10:C11  1.368
C11:C12  1.404
C12:C13  1.413
C13:N14  1.314
C3:C15   1.411
C15:C16  1.420
C16:N17  1.308
N17:N18  1.368
N18:C19  1.307
C19:C20  1.421
C20:C21  1.411
C21:C1   1.373
N14:C5   1.345
C20:C15  1.402
C12:C7   1.409

angle      value (degrees)
C2-C1-C21  120.8
C1-C2-C3   120.0
C2-C3-O4   119.0
C2-C3-C15  120.7
O4-C3-C15  120.2
C3-O4-C5   118.1
O4-C5-C6   117.4
O4-C5-N14  117.5
C6-C5-N14  125.1
C5-C6-C7   117.1
C6-C7-N8   118.4
C6-C7-C12  119.1
N8-C7-C12  122.5
C7-N8-N9   119.3